Proton affinities (calculated, isolated molecules, 298.15 K, from a machine-learned potential, ±2 kJ/mol)

CS(=O)COS(=O)(=O)c1ccccc1

| ion formed | atom | proton affinity (kJ/mol) |
| --- | --- | --- |
| CS(=[OH+])COS(=O)(=O)c1ccccc1 | O | 908 |

C[Si](C)(C)COS(=O)(=O)c1ccccc1

| ion formed | atom | proton affinity (kJ/mol) |
| --- | --- | --- |
| C[Si](C)(C)COS(=O)(=[OH+])c1ccccc1 | O | 833 |
| C[Si](C)(C)C[OH+]S(=O)(=O)c1ccccc1 | O | 791 |

Cc1ccc(COS(=O)(=O)c2ccccc2)cc1

| ion formed | atom | proton affinity (kJ/mol) |
| --- | --- | --- |
| Cc1ccc(COS(=O)(=[OH+])c2ccccc2)cc1 | O | 843 |
| Cc1ccc(C[OH+]S(=O)(=O)c2ccccc2)cc1 | O | 790 |

N#CCCOS(=O)(=O)c1ccccc1

| ion formed | atom | proton affinity (kJ/mol) |
| --- | --- | --- |
| N#CCCOS(=O)(=[OH+])c1ccccc1 | O | 827 |
| [NH+]#CCCOS(=O)(=O)c1ccccc1 | N | 812 |
| N#CCC[OH+]S(=O)(=O)c1ccccc1 | O | 757 |

N#CCOS(=O)(=O)c1ccccc1

| ion formed | atom | proton affinity (kJ/mol) |
| --- | --- | --- |
| N#CCOS(=O)(=[OH+])c1ccccc1 | O | 783 |
| [NH+]#CCOS(=O)(=O)c1ccccc1 | N | 779 |
| N#CC[OH+]S(=O)(=O)c1ccccc1 | O | 735 |

NCCOS(=O)(=O)c1ccccc1

| ion formed | atom | proton affinity (kJ/mol) |
| --- | --- | --- |
| [NH3+]CCOS(=O)(=O)c1ccccc1 | N | 945 |

O=CCOS(=O)(=O)c1ccccc1

| ion formed | atom | proton affinity (kJ/mol) |
| --- | --- | --- |
| O=CCOS(=O)(=[OH+])c1ccccc1 | O | 839 |
| O=CC[OH+]S(=O)(=O)c1ccccc1 | O | 780 |

O=S(=O)(OCB(O)O)c1ccccc1

| ion formed | atom | proton affinity (kJ/mol) |
| --- | --- | --- |
| O=S(=[OH+])(OCB(O)O)c1ccccc1 | O | 806 |
| O=S(=O)([OH+]CB(O)O)c1ccccc1 | O | 754 |